Heats of reaction, calculated (gas phase, 298.15 K, ±4 kJ/mol)

{"reaction": "C=CC=C(Cl)C(=O)c1ccc(F)cc1 + NO (hydroxylamine) = C=CC=C(Cl)C(=NO)c1ccc(F)cc1 + O (water)", "type": "oxime formation", "reaction_enthalpy_kj_per_mol": -43.6, "delta_g_kj_per_mol": -36.7}
{"reaction": "C=CC=C(Cl)C(=O)c1ccc(F)cc1 + BrBr (bromine) = C=CC(Br)C(Cl)(Br)C(=O)c1ccc(F)cc1", "type": "addition of bromine to the C=C bond", "reaction_enthalpy_kj_per_mol": -61.4, "delta_g_kj_per_mol": -10.5}
{"reaction": "C=CC=C(Cl)C(=O)c1ccc(F)cc1 + ClCl (chlorine) = C=CC=C(Cl)C(=O)c1ccc(F)cc1Cl + Cl (hydrogen chloride)", "type": "chlorination of the aromatic ring", "reaction_enthalpy_kj_per_mol": -110.0, "delta_g_kj_per_mol": -107.4}
{"reaction": "C=CC=C(Cl)C(=O)c1ccc(F)cc1 + Br (hydrogen bromide) = O=C(C(Cl)=CCCBr)c1ccc(F)cc1", "type": "addition of hydrogen bromide to the C=C bond", "reaction_enthalpy_kj_per_mol": -56.8, "delta_g_kj_per_mol": -10.0}
{"reaction": "CCc1cccc(C(=O)NCOC)c1 + ClCl (chlorine) = CCc1ccc(Cl)c(C(=O)NCOC)c1 + Cl (hydrogen chloride)", "type": "chlorination of the aromatic ring", "reaction_enthalpy_kj_per_mol": -113.9, "delta_g_kj_per_mol": -110.7}
{"reaction": "CCc1cccc(C(=O)NCOC)c1 + ClCl (chlorine) = CCc1cccc(C(=O)NC(Cl)OC)c1 + Cl (hydrogen chloride)", "type": "chlorination of a saturated carbon", "reaction_enthalpy_kj_per_mol": -133.6, "delta_g_kj_per_mol": -131.3}
{"reaction": "CCc1cccc(C(=O)NCOC)c1 + O[N+](=O)[O-] (nitric acid) = CCc1ccc([N+](=O)[O-])c(C(=O)NCOC)c1 + O (water)", "type": "nitration of the aromatic ring with nitric acid", "reaction_enthalpy_kj_per_mol": -105.7, "delta_g_kj_per_mol": -99.0}
{"reaction": "CCc1cccc(C(=O)NCOC)c1 + O (water) = CCc1cccc(C(=O)O)c1 + COCN", "type": "hydrolysis of the C(=O)-N bond", "reaction_enthalpy_kj_per_mol": 14.2, "delta_g_kj_per_mol": 6.9}